# Isomers of C6H4BrNO2 (calculated, isolated molecules, 298.15 K, from a machine-learned potential, ±0.02 eV)

{"isomer": "O=C(O)c1ccc(Br)nc1", "enthalpy_above_the_lowest_of_these_ev": 0.000}
{"isomer": "O=C(O)c1ccc(Br)cn1", "enthalpy_above_the_lowest_of_these_ev": 0.007}